## Computed reaction enthalpies from bond strengths (isolated molecules, 298.15 K, bond dissociation enthalpies in kcal/mol, from a machine-learned potential, ±0.5 kcal/mol)

N#CC1CCC1=O + ClCl → Cl + N#CC1C(=O)CC1Cl
Broken: H-C in N#CC1CCC1=O 101.9, Cl-Cl in ClCl 57.8
Formed: H-Cl in Cl 103.0, C-Cl in N#CC1C(=O)CC1Cl 84.6
ΔH = 159.7 - 187.6 = -27.9 kcal/mol